Computed vibrations (isolated molecules, harmonic)

CC(C)(C)C[C@](C)(C/C=N/c1nn[nH]n1)c1ccccc1, C16H23N5

Frequencies (harmonic, cm-1): 12, 29, 34, 49, 64, 66, 96, 123, 152, 182, 212, 226, 239, 255, 262, 282, 309, 309, 330, 358, 371, 380, 395, 413, 418, 426, 462, 478, 503, 525, 546, 584, 627, 631, 714, 720, 733, 760, 770, 776, 794, 854, 860, 901, 913, 934, 945, 946, 953, 959, 986, 991, 1006, 1010, 1018, 1028, 1045, 1051, 1054, 1066, 1082, 1105, 1133, 1135, 1147, 1174, 1182, 1200, 1202, 1212, 1231, 1245, 1265, 1289, 1297, 1314, 1329, 1352, 1360, 1370, 1381, 1392, 1400, 1406, 1421, 1433, 1470, 1480, 1482, 1484, 1487, 1489, 1491, 1504, 1508, 1515, 1524, 1527, 1534, 1541, 1628, 1650, 1697, 3008, 3021, 3028, 3032, 3036, 3042, 3057, 3085, 3094, 3099, 3099, 3104, 3105, 3114, 3117, 3128, 3142, 3174, 3183, 3192, 3204, 3210, 3664
Zero-point energy: 236.1 kcal/mol
Entropy at 298.15 K (vibrations below 60 cm^-1 counted as 60): 611.9 J/(mol K)
Rotational constants (GHz): 0.518, 0.171, 0.144

CC(C)(C)C[C@](C)(C/C=N\c1nn[nH]n1)c1ccccc1, C16H23N5

Frequencies (harmonic, cm-1): 10, 30, 42, 47, 59, 64, 102, 109, 173, 196, 216, 231, 243, 259, 269, 299, 308, 309, 323, 360, 372, 379, 399, 413, 422, 426, 476, 499, 528, 540, 581, 592, 628, 654, 694, 714, 723, 733, 764, 779, 806, 852, 860, 893, 904, 930, 940, 943, 952, 959, 970, 991, 1000, 1006, 1018, 1024, 1039, 1051, 1053, 1059, 1074, 1105, 1125, 1147, 1149, 1174, 1180, 1184, 1201, 1212, 1234, 1246, 1261, 1289, 1295, 1313, 1326, 1337, 1360, 1371, 1382, 1400, 1406, 1412, 1420, 1433, 1474, 1480, 1486, 1486, 1489, 1491, 1494, 1504, 1508, 1515, 1524, 1529, 1531, 1535, 1629, 1651, 1719, 3011, 3020, 3028, 3032, 3036, 3048, 3058, 3094, 3098, 3099, 3104, 3106, 3117, 3119, 3126, 3132, 3142, 3175, 3184, 3193, 3205, 3212, 3662
Zero-point energy: 236.3 kcal/mol
Entropy at 298.15 K (vibrations below 60 cm^-1 counted as 60): 609.2 J/(mol K)
Rotational constants (GHz): 0.427, 0.206, 0.160

CC(C)(C)C[C@H]([C@@H]1CCCN1)C(C)(C)C, C14H29N

Frequencies (harmonic, cm-1): 38, 56, 61, 92, 113, 141, 160, 202, 224, 239, 244, 261, 264, 279, 296, 301, 307, 332, 337, 379, 385, 390, 416, 429, 452, 494, 520, 543, 641, 662, 754, 772, 801, 862, 868, 892, 921, 929, 934, 948, 948, 950, 950, 958, 960, 974, 1000, 1024, 1033, 1041, 1041, 1064, 1075, 1095, 1127, 1146, 1192, 1215, 1225, 1228, 1248, 1258, 1271, 1276, 1288, 1292, 1316, 1320, 1328, 1345, 1351, 1370, 1394, 1396, 1400, 1401, 1404, 1408, 1427, 1431, 1471, 1481, 1486, 1488, 1491, 1492, 1494, 1499, 1502, 1504, 1512, 1513, 1516, 1520, 1523, 1527, 1529, 3003, 3018, 3021, 3023, 3025, 3028, 3030, 3034, 3041, 3045, 3051, 3063, 3091, 3092, 3093, 3095, 3096, 3096, 3099, 3101, 3102, 3103, 3108, 3109, 3113, 3116, 3120, 3122, 3515
Zero-point energy: 259.1 kcal/mol
Entropy at 298.15 K (vibrations below 60 cm^-1 counted as 60): 548.2 J/(mol K)
Rotational constants (GHz): 0.634, 0.510, 0.347